Reaction thermochemistry (calculated, isolated molecules, 298.15 K, ±3 kJ/mol)

reaction                                                                             type                                        ΔH (kJ/mol)
O=C(O)c1cccc2cc(C(F)(F)F)[nH]c12 + ClCl → O=C(O)c1ccc(Cl)c2cc(C(F)(F)F)[nH]c12 + Cl  chlorination of the aromatic ring           -124
O=C(O)c1cccc2cc(C(F)(F)F)[nH]c12 → FC(F)(F)c1cc2ccccc2[nH]1 + O=C=O                  loss of carbon dioxide                      4
O=C(O)c1cccc2cc(C(F)(F)F)[nH]c12 + CN → CNC(=O)c1cccc2cc(C(F)(F)F)[nH]c12 + O        condensation of the acid with methylamine   -27
O=C(O)c1cccc2cc(C(F)(F)F)[nH]c12 + CO → COC(=O)c1cccc2cc(C(F)(F)F)[nH]c12 + O        esterification with methanol                -21
C#CC1COC(OS(=O)(=O)O)C1 + ClCl → C#CC1COC(Cl)(OS(=O)(=O)O)C1 + Cl                    chlorination of a saturated carbon          -102
C#CC1COC(OS(=O)(=O)O)C1 + C → C#C + CC1COC(OS(=O)(=O)O)C1                            exchange of groups with methane             21
C#CC1COC(OS(=O)(=O)O)C1 + [H][H] → C=CC1COC(OS(=O)(=O)O)C1                           hydrogenation of the C#C bond to C=C        -175
C#CC1COC(OS(=O)(=O)O)C1 + ClCl → C#CC1COC(OS(=O)(=O)O)C1Cl + Cl                      chlorination of a saturated carbon          -105
O=[N+]([O-])C1CCCC(CO)O1 → O=CC1CCCC([N+](=O)[O-])O1 + [H][H]                        loss of hydrogen from the alcohol           87
O=[N+]([O-])C1CCCC(CO)O1 + ClCl → O=[N+]([O-])C1CCC(Cl)C(CO)O1 + Cl                  chlorination of a saturated carbon          -125
O=[N+]([O-])C1CCCC(CO)O1 + 3 [H][H] → NC1CCCC(CO)O1 + 2 O                            reduction of the nitro group with hydrogen  -458
O=[N+]([O-])C1CCCC(CO)O1 + C → CC1CCCC([N+](=O)[O-])O1 + CO                          exchange of groups with methane             25
C=C(COC=CC(=O)O)c1ccc(Cl)cc1 + CO → C=C(COC=CC(=O)OC)c1ccc(Cl)cc1 + O                esterification with methanol                -20
C=C(COC=CC(=O)O)c1ccc(Cl)cc1 + BrBr → C=C(COC(Br)C(Br)C(=O)O)c1ccc(Cl)cc1            addition of bromine to the C=C bond         -87
C=C(COC=CC(=O)O)c1ccc(Cl)cc1 + C=CC=C → C=C(COC1CC=CCC1C(=O)O)c1ccc(Cl)cc1           Diels-Alder reaction with 1,3-butadiene     -154
C=C(COC=CC(=O)O)c1ccc(Cl)cc1 + [H][H] → C=C(COCCC(=O)O)c1ccc(Cl)cc1                  hydrogenation of the C=C bond               -98